**Electron affinities of radicals (computed, isolated molecules, 298.15 K, ±3 kJ/mol)**

{"radical": "COc1cccc(C(=O)O[CH]C(C)=O)c1", "anion": "COc1cccc(C(=O)O[CH-]C(C)=O)c1", "electron_affinity_kj_per_mol": 199}
{"radical": "[CH2]C(=O)COC(=O)c1cccc(OC)c1", "anion": "[CH2-]C(=O)COC(=O)c1cccc(OC)c1", "electron_affinity_kj_per_mol": 215}
{"radical": "N=C(Cc1ccc([N+](=O)[O-])cc1)OCB([O])O", "anion": "N=C(Cc1ccc([N+](=O)[O-])cc1)OCB([O-])O", "electron_affinity_kj_per_mol": 369}
{"radical": "[NH]c1ccc(C[SiH3])cc1", "anion": "[NH-]c1ccc(C[SiH3])cc1", "electron_affinity_kj_per_mol": 156}
{"radical": "CCc1cccc(C(=O)[N]c2c[nH]c(OC)c2)c1C(C)=O", "anion": "CCc1cccc(C(=O)[N-]c2c[nH]c(OC)c2)c1C(C)=O", "electron_affinity_kj_per_mol": 247}
{"radical": "CCc1cccc(C(=O)NC2=C[N]C(OC)=C2)c1C(C)=O", "anion": "CCc1cccc(C(=O)Nc2c[n-]c(OC)c2)c1C(C)=O", "electron_affinity_kj_per_mol": 192}
{"radical": "[CH2]C(=O)c1c(CC)cccc1C(=O)Nc1c[nH]c(OC)c1", "anion": "[CH2-]C(=O)c1c(CC)cccc1C(=O)Nc1c[nH]c(OC)c1", "electron_affinity_kj_per_mol": 270}
{"radical": "COCC(N)[CH]C(=O)O", "anion": "COCC(N)[CH-]C(=O)O", "electron_affinity_kj_per_mol": 189}
{"radical": "COCC(N)CC([O])=O", "anion": "COCC(N)CC(=O)[O-]", "electron_affinity_kj_per_mol": 348}